## Bond lengths and angles of CC(=O)OCOC=O, computed (isolated molecules, atoms numbered as in the SMILES, hydrogens last)

bond: length (Å)
C1-C2: 1.496
C2=O3: 1.199
C2-O4: 1.364
O4-C5: 1.408
C5-O6: 1.418
O6-C7: 1.348
C7=O8: 1.196

angle: value (degrees)
C1-C2-O3: 126.4
C1-C2-O4: 110.3
O3-C2-O4: 123.3
C2-O4-C5: 115.4
O4-C5-O6: 110.1
C5-O6-C7: 115.4
O6-C7-O8: 125.9